Calculated positions (Å), relaxed molecules. Atoms in no particular order

atom  x (Å)   y (Å)   z (Å)
C1    2.019   1.119   1.436
H2    -2.803  -2.951  -3.650
H3    -2.985  3.692   1.587
H4    3.925   -0.571  0.793
C5    2.917   -1.955  -0.495
C6    -1.711  -2.178  -2.023
H7    1.388   2.871   2.465
C8    0.653   -0.402  -0.054
O9    -0.594  3.962   2.489
H10   3.009   1.255   1.851
C11   -2.974  -2.548  -2.654
H12   1.654   -3.173  -1.741
C13   0.578   -1.525  -0.880
C14   1.858   -0.042  0.559
C15   2.987   -0.837  0.325
H16   3.800   -2.555  -0.663
H17   -2.312  2.866   0.157
H18   -2.752  1.924   1.574
C19   1.138   2.052   1.809
H20   -0.235  0.186   0.105
C21   1.719   -2.305  -1.101
C22   -2.352  2.881   1.245
H23   -3.492  -3.304  -2.065
C24   -0.972  3.063   1.792
C25   -0.665  -1.876  -1.498
O26   -0.171  2.035   1.380
H27   -3.627  -1.682  -2.744

SMILES: CC#Cc1cccc(/C=C\OC(C)=O)c1

---

atom  x (Å)   y (Å)   z (Å)
H1    1.255   -0.337  -1.210
H2    1.155   0.264   1.239
N3    0.167   0.468   1.223
C4    -0.455  0.092   0.024
H5    -0.273  0.061   2.033
F6    -0.499  -0.464  -2.231
C7    0.186   -0.241  -1.090
H8    -1.534  0.156   0.012

SMILES: N/C=C/F